Geometry, calculated (isolated molecules, Å, at the energy minimum):

13
C3H6N2OS
O 1.3985 0.7271 -0.5920
H -1.5628 -1.3915 -2.0689
S -3.0837 -0.7570 0.1235
C -1.4869 -0.5517 -0.2571
C 0.7827 -0.0280 0.4537
H 1.1560 2.0421 1.0572
N -0.6204 0.0989 0.5714
H -0.0893 -0.5689 -1.7490
H 1.1766 -1.0347 0.5326
H 2.6369 0.9476 1.1236
C 1.6304 1.1145 0.7656
N -0.9182 -1.0193 -1.3958
H -1.0198 0.4209 1.4352

Structure: NC(=S)N[C@@H]1CO1